Proton affinities, calculated (gas phase, 298.15 K, ±0.03 eV)

CC(=O)c1cc(C#N)cc(C2CC2)c1

ion formed	atom	proton affinity (eV)
CC(=[OH+])c1cc(C#N)cc(C2CC2)c1	O	8.623
CC(=O)c1cc(C#[NH+])cc(C2CC2)c1	N	8.453

CC(=O)c1cc(C#N)cc([N+](=O)[O-])c1

ion formed	atom	proton affinity (eV)
CC(=[OH+])c1cc(C#N)cc([N+](=O)[O-])c1	O	8.112
CC(=O)c1cc(C#[NH+])cc([N+](=O)[O-])c1	N	8.028

CC(=O)c1cc(C(=O)O)cc(C2CC2)c1

ion formed	atom	proton affinity (eV)
CC(=[OH+])c1cc(C(=O)O)cc(C2CC2)c1	O	8.894
CC(=O)c1cc(C(O)=[OH+])cc(C2CC2)c1	O	8.558

CC(=O)c1cc(C(C)=O)cc(C2CC2)c1

ion formed	atom	proton affinity (eV)
CC(=O)c1cc(C(C)=[OH+])cc(C2CC2)c1	O	8.877

CC(=O)c1cc(C(C)C)cc(C(C)(C)C)c1

ion formed	atom	proton affinity (eV)
CC(=[OH+])c1cc(C(C)C)cc(C(C)(C)C)c1	O	9.158

CC(=O)c1cc(C=O)cc(CN)c1

ion formed	atom	proton affinity (eV)
CC(=O)c1cc(C=O)cc(C[NH3+])c1	N	9.337
CC(=[OH+])c1cc(C=O)cc(CN)c1	O	8.853
CC(=O)c1cc(C=[OH+])cc(CN)c1	O	8.719

CC(=O)c1cc(CO)cc(C(N)=O)c1

ion formed	atom	proton affinity (eV)
CC(=O)c1cc(CO)cc(C(N)=[OH+])c1	O	9.300
CC(=[OH+])c1cc(CO)cc(C(N)=O)c1	O	8.917
CC(=O)c1cc(C[OH2+])cc(C(N)=O)c1	O	8.141

CC(=O)c1cc(F)cc(Br)c1

ion formed	atom	proton affinity (eV)
CC(=[OH+])c1cc(F)cc(Br)c1	O	8.560

CC(=O)c1cc(F)cc(C2CC2)c1

ion formed	atom	proton affinity (eV)
CC(=[OH+])c1cc(F)cc(C2CC2)c1	O	8.849

CC(=O)c1cc(N)cc(C(N)=O)c1

ion formed	atom	proton affinity (eV)
CC(=O)c1cc(N)cc(C(N)=[OH+])c1	O	9.300
CC(=[OH+])c1cc(N)cc(C(N)=O)c1	O	8.964
CC(=O)c1cc([NH3+])cc(C(N)=O)c1	N	8.960

CC(=O)c1cc(O)cc(-c2ccccc2)c1

ion formed	atom	proton affinity (eV)
CC(=[OH+])c1cc(O)cc(-c2ccccc2)c1	O	8.956
CC(=O)c1cc([OH2+])cc(-c2ccccc2)c1	O	7.736

CC(=O)c1cc(O)cc(S(C)(=O)=O)c1

ion formed	atom	proton affinity (eV)
CC(=[OH+])c1cc(O)cc(S(C)(=O)=O)c1	O	8.627
CC(=O)c1cc(O)cc(S(C)(=O)=[OH+])c1	O	8.515
CC(=O)c1cc([OH2+])cc(S(C)(=O)=O)c1	O	7.347